## Enthalpies of isomers, calculated (gas phase, 298.15 K)

### C13H17Br (±0.2 kcal/mol)

isomer	enthalpy above the lowest of these (kcal/mol)
CC(C)(C)C/C=C\c1cccc(Br)c1	2.2
CC(C)(C)C/C=C/c1cccc(Br)c1	0.0

### C12H14ClN5OS2 (±0.3 kcal/mol)

isomer	enthalpy above the lowest of these (kcal/mol)
CC(=O)N[C@H]1NCC[C@H](Sc2snc3cnc(Cl)cc23)N1	1.0
CC(=O)N[C@H]1NCC[C@@H](Sc2snc3cnc(Cl)cc23)N1	0.0

### C11H10F3NO3 (±0.8 kcal/mol)

isomer	enthalpy above the lowest of these (kcal/mol)
COc1ccc(CC(=O)O/N=C/C(F)(F)F)cc1	69.2
COC(=O)/C(Cc1ccc(C(F)(F)F)cc1)=N/O	50.6
COc1ccc([C@H]2NC(=O)[C@@H]2OC(F)(F)F)cc1	39.3
COc1ccc(C[C@](O)(C#N)OC(F)(F)F)cc1	39.0
CC(=O)Nc1cccc(C(=O)OCC(F)(F)F)c1	0.0

### C6H10OS (±0.18 kcal/mol)

isomer	enthalpy above the lowest of these (kcal/mol)
C=C(C)/C=C\[S@](C)=O	5.2
C=C(C)/C=C/[S@](C)=O	0.0